Computed reaction enthalpies from bond strengths (gas phase, 298.15 K, bond dissociation enthalpies in kJ/mol, ±2 kJ/mol):

CS(=O)C1CN1CCl + ClCl (chlorine) → CS(=O)C1C(Cl)N1CCl + Cl (hydrogen chloride); broken C-H in CS(=O)C1CN1CCl 441.6, Cl-Cl in ClCl (chlorine) 242.0; formed C-Cl in CS(=O)C1C(Cl)N1CCl 365.0, H-Cl in Cl (hydrogen chloride) 431.1; ΔH 683.6 - 796.1 = -112.5 kJ/mol

CS(=O)N1CC1c1ccc(N)cc1 + [H][H] (hydrogen) → CS(=O)N1CC1 + Nc1ccccc1 (aniline); broken C-C in CS(=O)N1CC1c1ccc(N)cc1 470.9, H-H in [H][H] (hydrogen) 435.4; formed C-H in CS(=O)N1CC1 443.1, C-H in Nc1ccccc1 (aniline) 475.5; ΔH 906.3 - 918.6 = -12.3 kJ/mol